# Conformers (calculated, gas phase, atoms numbered as in the SMILES, hydrogens last, machine-learned potential, ±0.1 kcal/mol)

## C=C/C=C/[C@@H](OC=C)[Si](C)(C)C

| conformer | shape | ΔE (kcal/mol) |
| --- | --- | --- |
| 1 | C1-C2-C3-C4 -179°; C3-C4-C5-O6 -14°; C4-C5-O6-C7 -78°; C5-O6-C7-C8 5°; C4-C5-Si9-C10 55° | 0.00 |
| 2 | C1-C2-C3-C4 180°; C3-C4-C5-O6 -13°; C4-C5-O6-C7 -74°; C5-O6-C7-C8 180°; C4-C5-Si9-C10 56° | 0.76 |
| 3 | C1-C2-C3-C4 -179°; C3-C4-C5-O6 144°; C4-C5-O6-C7 -145°; C5-O6-C7-C8 -3°; C4-C5-Si9-C10 68° | 2.13 |
| 4 | C1-C2-C3-C4 36°; C3-C4-C5-O6 -12°; C4-C5-O6-C7 -79°; C5-O6-C7-C8 6°; C4-C5-Si9-C10 -64° | 2.98 |
| 5 | C1-C2-C3-C4 -32°; C3-C4-C5-O6 -15°; C4-C5-O6-C7 -78°; C5-O6-C7-C8 4°; C4-C5-Si9-C10 175° | 3.02 |

## C=C/C=C/[C@@H](OC=C)c1ccc(C#N)cc1

| conformer | shape | ΔE (kcal/mol) |
| --- | --- | --- |
| 1 | C1-C2-C3-C4 -180°; C3-C4-C5-O6 124°; C4-C5-O6-C7 -165°; C5-O6-C7-C8 -3°; C4-C5-C9-C10 89° | 0.00 |
| 2 | C1-C2-C3-C4 -180°; C3-C4-C5-O6 130°; C4-C5-O6-C7 -77°; C5-O6-C7-C8 0°; C4-C5-C9-C10 64° | 0.45 |
| 3 | C1-C2-C3-C4 -179°; C3-C4-C5-O6 -6°; C4-C5-O6-C7 -82°; C5-O6-C7-C8 8°; C4-C5-C9-C10 -73° | 0.91 |
| 4 | C1-C2-C3-C4 -179°; C3-C4-C5-O6 122°; C4-C5-O6-C7 -69°; C5-O6-C7-C8 178°; C4-C5-C9-C10 -120° | 1.23 |
| 5 | C1-C2-C3-C4 -180°; C3-C4-C5-O6 -129°; C4-C5-O6-C7 -166°; C5-O6-C7-C8 -167°; C4-C5-C9-C10 93° | 1.25 |